A distorted molecule: calculated forces (nN, ±0.014) and positions (pm); atoms in the order of the SMILES, hydrogens last

# C#CCC/N=C\CC=C

Energy above the relaxed shape: 54 zJ

{"atoms": ["C", "C", "C", "C", "N", "C", "C", "C", "C", "H", "H", "H", "H", "H", "H", "H", "H", "H", "H", "H"],
 "forces": [[2.62, 4.071, 2.532], [-1.975, -2.826, -1.759], [3.898, -0.197, 1.742], [-2.827, -0.709, 1.941], [1.255, -1.261, -3.342], [-1.385, 4.912, -0.454], [0.459, -1.5, 0.451], [1.069, -1.516, 0.618], [-1.523, -0.277, -0.362], [-1.388, -2.172, -1.492], [-1.126, 1.544, -0.385], [-0.17, 0.013, -0.876], [0.467, -0.366, -0.154], [0.019, 0.12, -0.024], [-0.032, -1.54, 2.341], [0.164, 0.342, -0.349], [-0.258, -0.177, -0.313], [-0.276, 1.241, -0.237], [1.145, -0.382, 0.195], [-0.134, 0.678, -0.073]],
 "positions": [[-298.2, -132.6, 30.8], [-241.5, -41.3, 89.0], [-175.0, 62.3, 161.5], [-24.6, 84.9, 111.0], [-31.6, 141.6, -18.7], [3.9, 67.5, -119.8], [54.2, -70.0, -120.8], [202.6, -79.5, -100.8], [284.9, 17.9, -61.3], [-344.6, -205.3, -23.6], [-224.0, 155.6, 155.0], [-168.9, 36.8, 269.3], [26.7, -9.9, 120.3], [21.4, 156.1, 179.2], [0.7, 123.0, -220.5], [3.8, -132.9, -45.7], [32.1, -114.5, -217.2], [242.5, -182.5, -111.2], [388.9, 2.5, -48.4], [246.7, 115.8, -40.3]]}